Vibrations (calculated, isolated molecules, harmonic)

O=C(O)c1n[nH]nc1OCc1cncnc1[N+](=O)[O-], C8H6N6O5

Harmonic vibrations (cm^-1): 25, 29, 45, 58, 87, 107, 113, 169, 195, 207, 228, 287, 337, 366, 382, 385, 424, 435, 493, 529, 588, 597, 618, 661, 685, 696, 712, 721, 734, 758, 806, 816, 836, 886, 955, 992, 1011, 1024, 1039, 1122, 1143, 1168, 1202, 1217, 1228, 1248, 1276, 1297, 1333, 1362, 1394, 1394, 1403, 1434, 1472, 1489, 1507, 1562, 1588, 1596, 1615, 1648, 1807, 3106, 3171, 3177, 3210, 3668, 3774
Zero-point energy: 440 kJ/mol
Entropy at 298.15 K (vibrations below 60 cm^-1 counted as 60): 530.3 J/(mol K)
Rotational constants (GHz): 0.681, 0.259, 0.225

O=C(O)c1n[nH]nc1[N+](=O)[O-], C3H2N4O4

Harmonic vibrations (cm^-1): 29, 73, 184, 238, 249, 264, 388, 400, 512, 626, 635, 638, 727, 749, 754, 781, 809, 863, 999, 1121, 1204, 1250, 1296, 1358, 1379, 1429, 1437, 1496, 1542, 1616, 1844, 3539, 3648
Zero-point energy: 204 kJ/mol
Entropy at 298.15 K (vibrations below 60 cm^-1 counted as 60): 387.1 J/(mol K)
Rotational constants (GHz): 1.687, 1.116, 0.672